Bond dissociation enthalpies (calculated, gas phase, 298.15 K, some bonds left out, from a machine-learned potential, ±0.02 eV)

FC(F)OC1CCS1

bond	radicals formed	bond dissociation enthalpy (eV)
C-F	fluorine atom, [F] + F[CH]OC1CCS1	5.378
C-O	[O]C(F)F + [CH]1CCS1	3.883
C-H	F[C](F)OC1CCS1 + hydrogen atom, [H]	4.490
C-H	FC(F)O[C]1CCS1 + hydrogen atom, [H]	4.132
C-H	FC(F)OC1[CH]CS1 + hydrogen atom, [H]	4.384
C-H	FC(F)OC1C[CH]S1 + hydrogen atom, [H]	4.135

FC(F)Oc1cnc[nH]1

bond	radicals formed	bond dissociation enthalpy (eV)
C-F	fluorine atom, [F] + F[CH]Oc1cnc[nH]1	5.403
C-O	F[CH]F + [O]c1cnc[nH]1	2.678
C-O	[O]C(F)F + [c]1cnc[nH]1	4.772
C-H	F[C](F)Oc1cnc[nH]1 + hydrogen atom, [H]	4.550
C-H	FC(F)Oc1[c]nc[nH]1 + hydrogen atom, [H]	5.133
C-H	FC(F)Oc1cn[c][nH]1 + hydrogen atom, [H]	5.046
N-H	FC(F)OC1=CN=C[N]1 + hydrogen atom, [H]	3.827

FC(F)Oc1ncns1

bond	radicals formed	bond dissociation enthalpy (eV)
C-F	fluorine atom, [F] + F[CH]Oc1ncns1	5.374
C-O	F[CH]F + [O]c1ncns1	3.305
C-O	[O]C(F)F + [c]1ncns1	4.630
C-H	F[C](F)Oc1ncns1 + hydrogen atom, [H]	4.605
C-H	FC(F)Oc1n[c]ns1 + hydrogen atom, [H]	4.922